**Reaction enthalpies from bond strengths (calculated, gas phase, 298.15 K, bond dissociation enthalpies in kcal/mol, from a machine-learned potential, ±0.5 kcal/mol)**

CCOC(=S)C[SiH3] + chlorine, ClCl -> hydrogen chloride, Cl + CCOC(=S)C([SiH3])Cl: ΔH -23.8 kcal/mol
  broken: H-C in CCOC(=S)C[SiH3] 90.2, Cl-Cl in chlorine, ClCl 57.8
  formed: H-Cl in hydrogen chloride, Cl 103.0, C-Cl in CCOC(=S)C([SiH3])Cl 68.8